Calculated electron affinities of radicals (gas phase, 298.15 K, ±2 kJ/mol):

radical	anion	electron affinity (kJ/mol)
N#C[CH]NC(=O)NCS	N#C[CH-]NC(=O)NCS	207
NCN1CC(O)[CH]C1=O	NCN1CC(O)[CH-]C1=O	210
NCN1CC([O])CC1=O	NCN1CC([O-])CC1=O	247
[C]#CCP	[C-]#CCP	288
N#CCNC(=O)NC[S]	N#CCNC(=O)NC[S-]	297
N#CCNC(=O)[N]CS	N#CCNC(=O)[N-]CS	314
N#CC[N]C(=O)NCS	N#CC[N-]C(=O)NCS	328
N#CC1=CC(C(F)(F)F)=N[N]1	N#Cc1cc(C(F)(F)F)n[n-]1	435